**Deprotonation enthalpy by substituent (calculated, gas phase, 298.15 K, machine-learned potential, ±2 kJ/mol)**

substituent,molecule,product,deprotonation enthalpy (kJ/mol)
nitro,O=[N+]([O-])CNS(=O)(=O)CS,O=[N+]([O-])[CH-]NS(=O)(=O)CS,1384.6
methoxycarbonyl,COC(=O)CNS(=O)(=O)CS,COC(=O)[CH-]NS(=O)(=O)CS,1441.7
acetyl,CC(=O)CNS(=O)(=O)CS,CC(=O)[CH-]NS(=O)(=O)CS,1432.3
carboxy,O=C(O)CNS(=O)(=O)CS,O=C(O)[CH-]NS(=O)(=O)CS,1448.6
carbamoyl,NC(=O)CNS(=O)(=O)CS,NC(=O)[CH-]NS(=O)(=O)CS,1468.5
cyano,N#CCNS(=O)(=O)CS,N#C[CH-]NS(=O)(=O)CS,1455.3
methylsulfonyl,CS(=O)(=O)CNS(=O)(=O)CS,CS(=O)(=O)[CH-]NS(=O)(=O)CS,1452.3